**Geometry, calculated (isolated molecules, Å, at the energy minimum)**

NS(=O)(=O)[C@]1(B(O)O)NC[C@H]2CC[C@H]2O1, C6H13BN2O5S

28
C6H13BN2O5S
H 0.3320 -0.0524 -2.1091
C -0.7733 0.4730 0.3572
H 3.6389 -1.3530 -0.5873
O -2.2134 -0.9330 1.9312
H -0.5400 1.6635 2.5340
H -2.5458 -1.0214 2.8279
H 2.5208 0.7632 -1.2573
H 2.2274 1.8211 0.8608
C 1.5459 0.9944 0.6699
C 2.5873 -1.2387 -0.3388
C 1.5595 -1.8010 -1.3502
O -1.0575 0.9141 2.8571
N 0.1982 1.5459 0.4638
C 1.9624 0.1647 -0.5372
O -0.2803 -0.7222 -0.2387
H 2.4170 -1.6125 0.6694
B -1.3791 0.1321 1.8067
N -3.0439 -0.2105 -1.0106
H -3.4024 -0.6424 -0.1665
O -2.9439 1.9393 0.1889
S -2.1530 1.1048 -0.6568
H -2.5213 -0.8722 -1.5684
H 0.1948 2.1022 -0.3858
H 1.9728 -1.9007 -2.3517
O -1.6021 1.5894 -1.8855
H 1.5203 0.3749 1.5680
H 1.0325 -2.7124 -1.0795
C 0.7461 -0.5103 -1.2116

Rotational constants (GHz): 0.830, 0.486, 0.419

NS(=O)(=O)[C@]1(B(O)O)NC[C@H]2CC[C@@H]2O1, C6H13BN2O5S

28
C6H13BN2O5S
H 1.8410 1.3957 -0.2533
H 1.3872 -1.5873 -0.6628
H 2.2672 0.4893 -1.7218
C 2.5160 -1.2485 1.1276
N -2.1880 -1.2144 -2.0687
S -2.3729 0.2207 -1.3296
H 0.6568 0.2765 1.5923
C 0.5248 -0.6469 1.0111
H 2.9485 -0.4414 1.7166
C 1.1948 -1.7804 1.7850
B -1.0891 1.8204 0.5344
O -3.4460 0.0764 -0.3928
O -2.3992 1.2362 -2.3313
H 0.0616 1.3713 -1.9394
C 1.6182 -0.7335 -0.0216
H -0.3710 3.5375 1.0415
H -2.1587 -1.9632 -1.3884
C 1.6029 0.5169 -0.8597
H -1.3581 -1.2029 -2.6495
O -0.1318 2.7837 0.4956
H -2.8307 1.2713 1.1637
O -0.7780 -0.6613 0.4611
H 0.9341 -2.7538 1.3741
N 0.2124 0.5415 -1.3780
C -0.8600 0.4989 -0.3759
O -2.1745 1.9622 1.3216
H 3.2821 -1.9764 0.8805
H 1.1104 -1.7887 2.8677

Rotational constants (GHz): 0.864, 0.456, 0.407

NS(=O)(=O)[C@]1(B(O)O)NC[C@@H]2CC[C@H]2O1, C6H13BN2O5S

28
C6H13BN2O5S
H 1.3115 -2.4531 3.0068
H -0.5803 4.0584 0.3491
H 0.0940 1.1220 -1.5012
S -0.0774 -1.7161 -1.3400
C -0.4104 3.1762 -0.2605
O 1.2206 0.1863 -0.0590
O 1.1564 -2.2069 -1.8914
H 1.5664 3.1075 -1.4343
C -0.5725 1.7922 0.4124
O 2.1476 -2.5935 0.7302
H -0.6332 -3.8510 -1.3171
H -2.4526 0.9233 1.1612
H 2.2503 -2.5298 -0.2285
H -2.1173 0.6406 -0.5529
C 1.0749 2.7538 -0.5326
H -0.9709 3.2544 -1.1907
H -0.9189 -0.5926 1.8142
O 0.7481 -1.8764 2.4859
N -0.9938 -0.5159 0.8093
O -0.9488 -0.9263 -2.1566
B 1.1069 -1.8651 1.1758
C -1.6637 0.7516 0.4312
C 0.2786 -0.8579 0.2303
H 1.6901 2.9546 0.3428
N -0.8489 -3.0437 -0.7482
H -0.1383 1.8680 1.4138
H -1.8409 -2.8914 -0.6326
C 0.5226 1.3309 -0.5172

Rotational constants (GHz): 0.840, 0.477, 0.414

CO[C@H]1NC(=O)[C@@H]1N, C4H8N2O2

16
C4H8N2O2
C 0.7026 -0.8515 -1.6312
H 0.7315 -1.2891 0.5225
H -0.8176 1.9116 1.7867
H -1.1257 -2.5782 -0.0259
H -0.9465 1.0647 -0.3606
H 1.0713 1.2223 -2.1924
O 1.0007 -1.6331 -2.4937
C 0.0370 -0.9337 -0.2367
H 0.7690 1.9012 2.5892
N 0.7506 0.5174 -1.5504
N -1.2433 -1.5761 -0.0854
O 0.8147 1.2861 0.6662
C 0.1237 1.3674 1.9000
H -1.8288 -1.4026 -0.8926
C 0.0534 0.6205 -0.2927
H -0.0927 0.3730 2.2971

Rotational constants (GHz): 3.710, 1.517, 1.172

c1coc(CSSCc2cccs2)c1, C10H10OS3

24
C10H10OS3
S 1.5110 1.6343 -0.6011
C -1.3887 2.8771 2.5894
H 1.3024 0.0502 -3.3476
C 1.3354 -2.9092 -0.5273
C 0.3662 -0.0799 -2.8095
H 0.7105 -0.3010 0.6104
H 1.7293 0.7823 1.5758
H -1.4247 3.7636 3.1945
H -0.4438 -0.1679 -3.5352
H -2.0470 0.1915 0.8379
H -0.4797 -3.8053 0.3354
O -0.1492 2.4703 2.2066
S -0.9427 -1.9820 -1.2170
C 1.5958 -1.8624 -1.4549
C -1.6367 1.0284 1.3750
H -3.3983 2.1219 2.2653
H 2.5825 -1.5489 -1.7609
C -0.0001 -3.0828 -0.3028
H 2.0998 -3.5050 -0.0534
S -0.0141 1.4785 -1.9194
C 0.4561 -1.2639 -1.9192
C -2.3375 2.0359 2.1131
C 0.8910 0.7361 0.8794
C -0.3177 1.3384 1.4657

Rotational constants (GHz): 0.769, 0.359, 0.310